Calculated conformers (gas phase, atoms numbered as in the SMILES, hydrogens last, machine-learned potential, ±0.004 eV)

**C=C[C@@H](OC(=O)C[C@H]1CO1)c1ccco1**

| conformer | shape | ΔE (eV) |
| --- | --- | --- |
| 1 | C1-C2-C3-O4 -4°; C2-C3-O4-C5 -91°; C3-O4-C5-O6 -3°; O4-C5-C7-C8 -38°; C5-C7-C8-C9 -137° | 0.000 |
| 2 | C1-C2-C3-O4 1°; C2-C3-O4-C5 -153°; C3-O4-C5-O6 3°; O4-C5-C7-C8 -177°; C5-C7-C8-C9 95° | 0.026 |
| 3 | C1-C2-C3-O4 9°; C2-C3-O4-C5 -147°; C3-O4-C5-O6 -1°; O4-C5-C7-C8 -13°; C5-C7-C8-C9 -142° | 0.028 |
| 4 | C1-C2-C3-O4 120°; C2-C3-O4-C5 -152°; C3-O4-C5-O6 2°; O4-C5-C7-C8 167°; C5-C7-C8-C9 -152° | 0.030 |
| 5 | C1-C2-C3-O4 120°; C2-C3-O4-C5 -154°; C3-O4-C5-O6 2°; O4-C5-C7-C8 -41°; C5-C7-C8-C9 -143° | 0.039 |

**CO[C@@H]1O[C@@H](OC(=O)c2c[nH]nn2)S[C@@]1(S)C#N**

| conformer | shape | ΔE (eV) |
| --- | --- | --- |
| 1 | C1-O2-C3-O4 -75°; O4-C5-O6-C7 -173°; C5-O6-C7-O8 0°; O6-C7-C9-C10 -180°; S14-C15-S16-H26 -177° | 0.000 |
| 2 | C1-O2-C3-O4 -70°; O4-C5-O6-C7 -174°; C5-O6-C7-O8 -3°; O6-C7-C9-C10 176°; S14-C15-S16-H26 -63° | 0.075 |
| 3 | C1-O2-C3-O4 -74°; O4-C5-O6-C7 -173°; C5-O6-C7-O8 -1°; O6-C7-C9-C10 2°; S14-C15-S16-H26 -177° | 0.079 |
| 4 | C1-O2-C3-O4 -73°; O4-C5-O6-C7 -86°; C5-O6-C7-O8 0°; O6-C7-C9-C10 2°; S14-C15-S16-H26 -177° | 0.105 |
| 5 | C1-O2-C3-O4 -68°; O4-C5-O6-C7 -85°; C5-O6-C7-O8 1°; O6-C7-C9-C10 -179°; S14-C15-S16-H26 -64° | 0.125 |

**CO[C@@H]1O[C@@H](OC(=O)c2c[nH]nn2)S[C@]1(S)C#N**

| conformer | shape | ΔE (eV) |
| --- | --- | --- |
| 1 | C1-O2-C3-O4 -73°; O4-C5-O6-C7 -174°; C5-O6-C7-O8 0°; O6-C7-C9-C10 -180°; S14-C15-S16-H26 -171° | 0.000 |
| 2 | C1-O2-C3-O4 -69°; O4-C5-O6-C7 -84°; C5-O6-C7-O8 -9°; O6-C7-C9-C10 174°; S14-C15-S16-H26 46° | 0.073 |
| 3 | C1-O2-C3-O4 -66°; O4-C5-O6-C7 -86°; C5-O6-C7-O8 0°; O6-C7-C9-C10 0°; S14-C15-S16-H26 -169° | 0.126 |
| 4 | C1-O2-C3-O4 -67°; O4-C5-O6-C7 -85°; C5-O6-C7-O8 1°; O6-C7-C9-C10 -178°; S14-C15-S16-H26 -168° | 0.129 |

**CO[C@@H]1O[C@H](OC(=O)c2c[nH]nn2)S[C@@]1(S)C#N**

| conformer | shape | ΔE (eV) |
| --- | --- | --- |
| 1 | C1-O2-C3-O4 -62°; O4-C5-O6-C7 174°; C5-O6-C7-O8 1°; O6-C7-C9-C10 179°; S14-C15-S16-H26 -65° | 0.000 |
| 2 | C1-O2-C3-O4 -62°; O4-C5-O6-C7 174°; C5-O6-C7-O8 1°; O6-C7-C9-C10 -179°; S14-C15-S16-H26 87° | 0.030 |
| 3 | C1-O2-C3-O4 -66°; O4-C5-O6-C7 85°; C5-O6-C7-O8 1°; O6-C7-C9-C10 -1°; S14-C15-S16-H26 88° | 0.148 |